**Calculated vibrations (isolated molecules, harmonic)**

Cc1nc[nH]c1NC(=O)[C@@H]1CC[C@@H]2[C@H](CC[C@@H]3SCOC[C@H]23)C1, C17H25N3O2S:

Frequencies (harmonic, cm-1): 10, 26, 32, 60, 73, 84, 93, 126, 135, 148, 157, 203, 228, 238, 247, 266, 278, 311, 316, 331, 353, 360, 376, 406, 429, 432, 466, 483, 493, 518, 522, 616, 623, 654, 669, 680, 716, 728, 743, 753, 771, 784, 814, 825, 845, 858, 891, 907, 928, 949, 964, 965, 979, 984, 992, 1004, 1014, 1032, 1042, 1061, 1077, 1084, 1089, 1096, 1117, 1136, 1138, 1146, 1159, 1170, 1177, 1190, 1209, 1235, 1253, 1262, 1269, 1277, 1289, 1294, 1302, 1308, 1321, 1331, 1336, 1338, 1342, 1349, 1361, 1367, 1370, 1385, 1390, 1394, 1402, 1412, 1414, 1424, 1427, 1480, 1485, 1487, 1494, 1494, 1498, 1503, 1503, 1506, 1516, 1530, 1543, 1685, 1721, 2978, 2994, 3003, 3008, 3011, 3016, 3017, 3026, 3027, 3036, 3036, 3036, 3047, 3064, 3067, 3076, 3087, 3096, 3102, 3109, 3120, 3130, 3268, 3608, 3654
Zero-point energy: 1087 kJ/mol
Entropy at 298.15 K (vibrations below 60 cm^-1 counted as 60): 628.7 J/(mol K)
Rotational constants (GHz): 0.831, 0.079, 0.078

Cc1nc[nH]c1NC(=O)[C@@H]1CC[C@@H]2[C@H](CC[C@H]3SCOC[C@H]23)C1, C17H25N3O2S:

Frequencies (harmonic, cm-1): 10, 27, 30, 58, 64, 82, 87, 122, 128, 147, 171, 196, 211, 238, 252, 264, 290, 310, 336, 342, 360, 378, 381, 403, 413, 432, 436, 471, 495, 518, 536, 583, 615, 651, 663, 681, 716, 736, 738, 760, 761, 793, 814, 835, 845, 869, 892, 902, 927, 946, 965, 965, 970, 983, 990, 1007, 1012, 1044, 1061, 1068, 1078, 1091, 1100, 1107, 1122, 1131, 1138, 1149, 1165, 1176, 1177, 1195, 1208, 1224, 1252, 1262, 1269, 1278, 1284, 1297, 1305, 1312, 1322, 1326, 1337, 1338, 1343, 1354, 1364, 1368, 1374, 1387, 1390, 1393, 1402, 1412, 1415, 1416, 1423, 1478, 1480, 1485, 1490, 1493, 1494, 1503, 1504, 1507, 1510, 1530, 1543, 1685, 1721, 2971, 2986, 2994, 3000, 3008, 3015, 3016, 3023, 3027, 3035, 3038, 3039, 3043, 3071, 3075, 3084, 3091, 3094, 3100, 3104, 3122, 3133, 3269, 3609, 3652
Zero-point energy: 1087 kJ/mol
Entropy at 298.15 K (vibrations below 60 cm^-1 counted as 60): 631.1 J/(mol K)
Rotational constants (GHz): 0.769, 0.080, 0.077

O=C(Oc1occ2ccccc12)[C@@]12CCCC[C@H]1CCCN2, C18H21NO3:

Frequencies (harmonic, cm-1): 16, 22, 45, 54, 124, 128, 143, 173, 202, 206, 216, 263, 294, 301, 320, 366, 371, 412, 418, 433, 435, 460, 482, 507, 540, 554, 566, 577, 585, 593, 628, 683, 745, 748, 751, 756, 761, 808, 818, 836, 843, 852, 864, 874, 896, 909, 926, 936, 942, 968, 987, 994, 1007, 1016, 1046, 1063, 1071, 1096, 1109, 1114, 1136, 1146, 1161, 1166, 1171, 1175, 1185, 1201, 1212, 1219, 1221, 1276, 1282, 1295, 1310, 1314, 1326, 1336, 1360, 1372, 1377, 1383, 1388, 1393, 1402, 1406, 1410, 1427, 1481, 1486, 1490, 1494, 1497, 1500, 1503, 1510, 1520, 1520, 1584, 1621, 1701, 1829, 2944, 3001, 3014, 3022, 3036, 3040, 3041, 3043, 3077, 3078, 3081, 3089, 3092, 3094, 3100, 3182, 3189, 3201, 3208, 3296, 3526
Zero-point energy: 957 kJ/mol
Entropy at 298.15 K (vibrations below 60 cm^-1 counted as 60): 564.1 J/(mol K)
Rotational constants (GHz): 0.568, 0.187, 0.158

O=C1NC(=O)[C@@H](C(F)F)[C@@H]1c1ccco1, C9H7F2NO3:

Frequencies (harmonic, cm-1): 21, 40, 72, 80, 110, 137, 147, 206, 295, 325, 330, 447, 499, 549, 586, 607, 624, 648, 662, 677, 698, 750, 763, 824, 845, 882, 895, 907, 943, 960, 980, 1032, 1090, 1103, 1132, 1175, 1182, 1201, 1215, 1243, 1253, 1286, 1308, 1348, 1374, 1383, 1403, 1415, 1424, 1552, 1655, 1808, 1852, 3094, 3100, 3129, 3262, 3273, 3296, 3623
Zero-point energy: 411 kJ/mol
Entropy at 298.15 K (vibrations below 60 cm^-1 counted as 60): 471.7 J/(mol K)
Rotational constants (GHz): 0.883, 0.488, 0.398

O=C1NC(=O)[C@@H](C(F)F)[C@H]1c1ccco1, C9H7F2NO3:

Frequencies (harmonic, cm-1): 38, 59, 75, 100, 129, 143, 171, 203, 288, 323, 328, 444, 471, 539, 570, 607, 631, 638, 657, 688, 720, 750, 766, 826, 874, 882, 894, 901, 919, 951, 986, 1034, 1068, 1106, 1138, 1165, 1179, 1192, 1223, 1230, 1269, 1277, 1343, 1350, 1363, 1382, 1413, 1418, 1435, 1547, 1648, 1808, 1852, 3038, 3108, 3118, 3264, 3278, 3295, 3624
Zero-point energy: 411 kJ/mol
Entropy at 298.15 K (vibrations below 60 cm^-1 counted as 60): 466.2 J/(mol K)
Rotational constants (GHz): 1.031, 0.533, 0.423

N#Cc1ccc([C@@H](O)/C=C/C(=O)[C@@H]2CO2)cc1, C13H11NO3:

Frequencies (harmonic, cm-1): 17, 21, 37, 79, 94, 105, 126, 143, 188, 226, 244, 264, 290, 303, 319, 356, 406, 480, 492, 512, 549, 564, 586, 636, 663, 696, 744, 765, 828, 853, 859, 864, 883, 899, 927, 959, 978, 992, 996, 1021, 1040, 1098, 1121, 1144, 1159, 1171, 1195, 1196, 1216, 1223, 1238, 1260, 1288, 1313, 1326, 1347, 1369, 1401, 1413, 1443, 1527, 1544, 1615, 1658, 1688, 1749, 2281, 2995, 3113, 3168, 3175, 3180, 3197, 3211, 3212, 3213, 3220, 3841
Zero-point energy: 559 kJ/mol
Entropy at 298.15 K (vibrations below 60 cm^-1 counted as 60): 531.6 J/(mol K)
Rotational constants (GHz): 1.021, 0.184, 0.179